# Bonds broken and formed, computed (isolated molecules, 298.15 K, bond dissociation enthalpies in kJ/mol, ±3 kJ/mol)

C=C(COC=CCC(=O)O)NC(C)=O + hydrogen chloride, Cl -> O=C(O)CC=COCCl + C=CNC(C)=O: ΔH 42.0 kJ/mol
  broken: C-C in C=C(COC=CCC(=O)O)NC(C)=O 414.1, Cl-H in hydrogen chloride, Cl 431.1
  formed: C-Cl in O=C(O)CC=COCCl 345.5, C-H in C=CNC(C)=O 457.7